Computed effects of one substituent (gas phase, 298.15 K, from a machine-learned potential, ±0.5 kcal/mol):

Bond dissociation enthalpy

substituent	molecule	product	bond dissociation enthalpy (kcal/mol)
carboxy	CC(C)(C)N(C(=O)O)C(=O)O	CC(C)(C)N([C]=O)C(=O)O + [OH]	102.0
trifluoromethoxy	CC(C)(C)N(OC(F)(F)F)C(=O)O	CC(C)(C)N([C]=O)OC(F)(F)F + [OH]	103.8
vinyl	C=CN(C(=O)O)C(C)(C)C	C=CN([C]=O)C(C)(C)C + [OH]	104.0
ethyl	CCN(C(=O)O)C(C)(C)C	CCN([C]=O)C(C)(C)C + [OH]	105.5
4-fluorophenyl	CC(C)(C)N(C(=O)O)c1ccc(F)cc1	CC(C)(C)N([C]=O)c1ccc(F)cc1 + [OH]	106.9
H	CC(C)(C)NC(=O)O	CC(C)(C)N[C]=O + [OH]	108.4

substituent	molecule	product	bond dissociation enthalpy (kcal/mol)
tert-butyl	COC(=O)c1cccc(NCC(C)(C)C)c1	COC(=O)c1cccc([N]CC(C)(C)C)c1 + [H]	87.6
hydroxymethyl	COC(=O)c1cccc(NCCO)c1	COC(=O)c1cccc([N]CCO)c1 + [H]	87.9
carbamoyl	COC(=O)c1cccc(NCC(N)=O)c1	COC(=O)c1cccc([N]CC(N)=O)c1 + [H]	88.3
trifluoromethyl	COC(=O)c1cccc(NCC(F)(F)F)c1	COC(=O)c1cccc([N]CC(F)(F)F)c1 + [H]	88.7
isopropyl	COC(=O)c1cccc(NCC(C)C)c1	COC(=O)c1cccc([N]CC(C)C)c1 + [H]	88.8
ethyl	CCCNc1cccc(C(=O)OC)c1	CCC[N]c1cccc(C(=O)OC)c1 + [H]	88.9
methyl	CCNc1cccc(C(=O)OC)c1	CC[N]c1cccc(C(=O)OC)c1 + [H]	89.2
H	CNc1cccc(C(=O)OC)c1	C[N]c1cccc(C(=O)OC)c1 + [H]	89.2
methylsulfonyl	COC(=O)c1cccc(NCS(C)(=O)=O)c1	COC(=O)c1cccc([N]CS(C)(=O)=O)c1 + [H]	89.2
methylthio	COC(=O)c1cccc(NCSC)c1	COC(=O)c1cccc([N]CSC)c1 + [H]	89.3
carboxy	COC(=O)c1cccc(NCC(=O)O)c1	COC(=O)c1cccc([N]CC(=O)O)c1 + [H]	89.3
cyclopropyl	COC(=O)c1cccc(NCC2CC2)c1	COC(=O)c1cccc([N]CC2CC2)c1 + [H]	89.6
amino	COC(=O)c1cccc(NCN)c1	COC(=O)c1cccc([N]CN)c1 + [H]	89.6
cyano	COC(=O)c1cccc(NCC#N)c1	COC(=O)c1cccc([N]CC#N)c1 + [H]	89.6
dimethylamino	COC(=O)c1cccc(NCN(C)C)c1	COC(=O)c1cccc([N]CN(C)C)c1 + [H]	89.8
ethynyl	C#CCNc1cccc(C(=O)OC)c1	C#CC[N]c1cccc(C(=O)OC)c1 + [H]	89.9
aminomethyl	COC(=O)c1cccc(NCCN)c1	COC(=O)c1cccc([N]CCN)c1 + [H]	89.9
vinyl	C=CCNc1cccc(C(=O)OC)c1	C=CC[N]c1cccc(C(=O)OC)c1 + [H]	90.0
phenyl	COC(=O)c1cccc(NCc2ccccc2)c1	COC(=O)c1cccc([N]Cc2ccccc2)c1 + [H]	90.1
mercapto	COC(=O)c1cccc(NCS)c1	COC(=O)c1cccc([N]CS)c1 + [H]	90.5
hydroxy	COC(=O)c1cccc(NCO)c1	COC(=O)c1cccc([N]CO)c1 + [H]	90.6
methoxy	COCNc1cccc(C(=O)OC)c1	COC[N]c1cccc(C(=O)OC)c1 + [H]	90.8
acetamido	COC(=O)c1cccc(NCNC(C)=O)c1	COC(=O)c1cccc([N]CNC(C)=O)c1 + [H]	91.3
formyl	COC(=O)c1cccc(NCC=O)c1	COC(=O)c1cccc([N]CC=O)c1 + [H]	91.3
acetyl	COC(=O)c1cccc(NCC(C)=O)c1	COC(=O)c1cccc([N]CC(C)=O)c1 + [H]	91.9
bromo	COC(=O)c1cccc(NCBr)c1	COC(=O)c1cccc([N]CBr)c1 + [H]	92.5
fluoro	COC(=O)c1cccc(NCF)c1	COC(=O)c1cccc([N]CF)c1 + [H]	92.7
methoxycarbonyl	COC(=O)CNc1cccc(C(=O)OC)c1	COC(=O)C[N]c1cccc(C(=O)OC)c1 + [H]	92.8
chloro	COC(=O)c1cccc(NCCl)c1	COC(=O)c1cccc([N]CCl)c1 + [H]	92.9
nitro	COC(=O)c1cccc(NC[N+](=O)[O-])c1	COC(=O)c1cccc([N]C[N+](=O)[O-])c1 + [H]	93.5
acetoxy	COC(=O)c1cccc(NCOC(C)=O)c1	COC(=O)c1cccc([N]COC(C)=O)c1 + [H]	93.8

Loss of hydrogen from the alcohol

substituent	molecule	product	reaction enthalpy (kcal/mol)
nitro	O=C(CC(O)CCl)C[N+](=O)[O-]	O=C(CCl)CC(=O)C[N+](=O)[O-] + [H][H]	19.0
benzyl	O=C(CCc1ccccc1)CC(O)CCl	O=C(CCl)CC(=O)CCc1ccccc1 + [H][H]	19.2
2-furyl	O=C(Cc1ccco1)CC(O)CCl	O=C(CCl)CC(=O)Cc1ccco1 + [H][H]	19.2
trifluoromethyl	O=C(CC(O)CCl)CC(F)(F)F	O=C(CCl)CC(=O)CC(F)(F)F + [H][H]	19.5
trifluoromethoxy	O=C(COC(F)(F)F)CC(O)CCl	O=C(CCl)CC(=O)COC(F)(F)F + [H][H]	19.6
trimethylsilyl	C[Si](C)(C)CC(=O)CC(O)CCl	C[Si](C)(C)CC(=O)CC(=O)CCl + [H][H]	19.6
H	CC(=O)CC(O)CCl	CC(=O)CC(=O)CCl + [H][H]	19.8